Calculated conformers (gas phase, atoms numbered as in the SMILES, hydrogens last, machine-learned potential, ±0.004 eV)

C#CCCOC(=O)CCC(C)=O

conformer: shape, ΔE (eV)
- 1: C2-C3-C4-O5 -179°; C3-C4-O5-C6 -177°; C4-O5-C6-O7 -1°; O5-C6-C8-C9 -167°; C6-C8-C9-C10 66°, 0.000
- 2: C2-C3-C4-O5 -60°; C3-C4-O5-C6 -79°; C4-O5-C6-O7 0°; O5-C6-C8-C9 166°; C6-C8-C9-C10 -65°, 0.004
- 3: C2-C3-C4-O5 -66°; C3-C4-O5-C6 177°; C4-O5-C6-O7 0°; O5-C6-C8-C9 -166°; C6-C8-C9-C10 65°, 0.013
- 4: C2-C3-C4-O5 -175°; C3-C4-O5-C6 -79°; C4-O5-C6-O7 -6°; O5-C6-C8-C9 -27°; C6-C8-C9-C10 -58°, 0.032
- 5: C2-C3-C4-O5 -175°; C3-C4-O5-C6 -82°; C4-O5-C6-O7 0°; O5-C6-C8-C9 179°; C6-C8-C9-C10 -180°, 0.043

Cc1ccc2nnccc2c1O[C@]1(Br)[C@H](CN)S[C@H]1CCO

- 1: C10-C11-O12-C13 -87°; C11-O12-C13-Br14 -72°; C13-C15-C16-N17 -60°; C15-C16-N17-H33 179°; S18-C19-C20-C21 -85°, 0.000
- 2: C10-C11-O12-C13 -87°; C11-O12-C13-Br14 -30°; C13-C15-C16-N17 -170°; C15-C16-N17-H33 70°; S18-C19-C20-C21 -78°, 0.030
- 3: C10-C11-O12-C13 -90°; C11-O12-C13-Br14 -73°; C13-C15-C16-N17 -61°; C15-C16-N17-H33 -67°; S18-C19-C20-C21 -178°, 0.032
- 4: C10-C11-O12-C13 98°; C11-O12-C13-Br14 -71°; C13-C15-C16-N17 -68°; C15-C16-N17-H33 -61°; S18-C19-C20-C21 -71°, 0.091
- 5: C10-C11-O12-C13 -89°; C11-O12-C13-Br14 -75°; C13-C15-C16-N17 78°; C15-C16-N17-H33 -55°; S18-C19-C20-C21 -76°, 0.092